# Tautomers (computed, isolated molecules, 298.15 K, machine-learned potential, ±1.9 kJ/mol)

| tautomer A | tautomer B | ΔH (A to B) (kJ/mol) | ΔG (A to B) (kJ/mol) | B at equilibrium (%) |
| --- | --- | --- | --- | --- |
| N#CCC1C(=O)NC1Cl | N#CCC1C(O)=NC1Cl | 67.6 | 68.7 | <1 |
| N#CCC1C(=O)NC1Cl | N#CCC1=C(O)NC1Cl | 116.4 | 117.5 | <1 |
| NC(=O)COC(=O)C(N)F | NC(O)=COC(=O)C(N)F | 101.2 | 103.1 | <1 |
| NC(=O)COC(=O)C(N)F | NC(O)=COC(O)=C(N)F | 225.8 | 222.4 | <1 |
| NC(=O)COC(=O)C(N)F | N=C(O)COC(=O)C(N)F | 54.0 | 56.3 | <1 |
| NC(=O)COC(=O)C(N)F | N=C(O)COC(O)C(=N)F | 116.9 | 116.9 | <1 |
| CS(=O)(=O)C(CF)C(=O)NCCl | CS(=O)(=O)C(CF)C(O)=NCCl | 63.4 | 62.0 | <1 |
| CS(=O)(=O)C(CF)C(=O)NCCl | CS(=O)(=O)C(CF)=C(O)NCCl | 48.1 | 46.9 | <1 |
| CN(C)C(=O)CCC(=O)c1ccc(C#N)cc1 | CN(C)C(O)=CCC(=O)c1ccc(C#N)cc1 | 88.1 | 94.0 | <1 |
| CN(C)C(=O)CCC(=O)c1ccc(C#N)cc1 | CN(C)C(O)=CC=C(O)c1ccc(C#N)cc1 | 113.8 | 120.6 | <1 |
| CN(C)C(=O)CCC(=O)c1ccc(C#N)cc1 | CN(C)C(=O)CC=C(O)c1ccc(C#N)cc1 | 26.6 | 28.7 | <1 |